## Reaction energies (calculated, gas phase, 298.15 K, ±0.03 eV)

| reaction | ΔH (eV) |
| --- | --- |
| CP(C)C1NC(=O)C1[N+](=O)[O-] + ClCl (chlorine) = CP(C)C1(Cl)NC(=O)C1[N+](=O)[O-] + Cl (hydrogen chloride) | -1.223 |
| CP(C)C1NC(=O)C1[N+](=O)[O-] + 3 [H][H] (hydrogen) = CP(C)C1NC(=O)C1N + 2 O (water) | -4.711 |